Heats of reaction (calculated, isolated molecules, 298.15 K, machine-learned potential, ±0.5 kcal/mol):

| reaction | type | reaction enthalpy (kcal/mol) | Gibbs energy of reaction (kcal/mol) |
| --- | --- | --- | --- |
| CN1CCOC1 + ClCl (chlorine) = ClCN1CCOC1 + Cl (hydrogen chloride) | chlorination of a saturated carbon | -32.8 | -32.5 |
| CN1CCOC1 + ClCl (chlorine) = CN1CCOC1Cl + Cl (hydrogen chloride) | chlorination of a saturated carbon | -38.8 | -38.5 |
| NCNC(=O)CC=O + [H][H] (hydrogen) = NCNC(=O)CCO | hydrogenation of the C=O bond | -19.4 | -10.4 |
| NCNC(=O)CC=O + C (methane) = CCC=O (propanal) + NCNC=O | exchange of groups with methane | 8.2 | 6.0 |
| CC(=O)C1CC(F)CO1 + CO (methanol) = COC(C)(O)C1CC(F)CO1 | addition of methanol to the carbonyl group | -11.7 | 2.0 |
| CC(=O)C1CC(F)CO1 + O (water) = CC(O)(O)C1CC(F)CO1 | hydration of the carbonyl group | -7.5 | 4.7 |